Geometry (calculated, gas phase, Å, at the energy minimum)

**FC(F)[C@@H]1CC[C@H]2CCC[C@@H]21, C9H14F2**

Rotational constants (GHz): 1.912, 0.829, 0.687

25
C9H14F2
C 0.9092 -0.4444 0.0334
H 0.9573 0.7071 3.0716
H 2.0010 0.7915 -1.3416
H -1.2044 1.0733 2.1554
F -1.8834 -1.5685 -0.8060
H 2.3517 -1.2043 1.5098
C -0.1698 0.6001 0.2676
H 0.3491 1.5650 0.3261
H 0.5235 -0.9860 3.0176
C 0.0519 0.1632 -2.1112
C 0.6564 -0.0977 2.4028
C -0.6685 0.2620 1.6648
C -0.9802 0.6183 -1.0322
H -1.3268 -0.6072 1.6347
C 1.3837 -0.1097 -1.3683
H -2.9097 0.0217 -0.2127
H 2.3990 0.5336 1.2322
H 1.9619 -0.8978 -1.8478
H 0.4219 -1.4249 0.0136
C 1.7358 -0.3311 1.3027
H -1.3556 1.6197 -1.2457
F -2.8624 -0.1900 -2.1874
C -2.2042 -0.2556 -0.9954
H 0.1641 0.9106 -2.8936
H -0.3015 -0.7490 -2.5902

**FC(F)[C@@H]1CC[C@@H]2CCCC[C@H]2C1, C11H18F2**

Rotational constants (GHz): 1.662, 0.431, 0.378

31
C11H18F2
H 2.3046 1.4602 -1.8542
H 1.3721 3.7755 -1.5745
C 0.4234 3.2855 -1.3541
H -1.9263 -2.6844 0.1989
H 1.7018 -2.3560 1.1204
C -0.7731 1.3564 -0.2673
C -0.3845 -2.5184 1.6859
H 1.1412 2.2032 0.2745
F -0.2328 3.1197 -2.5372
H -1.1321 1.8124 0.6565
H -2.5415 -2.4224 1.8221
H 1.9429 -1.0869 -1.2664
C 1.4010 0.9878 -1.4638
H -0.3322 -3.5932 1.8656
H 2.7034 -0.0465 -0.0830
C 0.6759 -0.5996 0.4111
H -0.8621 -0.6505 -1.0596
C 0.7178 -2.0924 0.7252
F -0.3253 4.1483 -0.6115
H 0.8077 0.6854 -2.3280
H -0.2385 -2.0264 2.6523
C -0.7044 -0.1685 -0.0866
C -1.7501 -2.1347 1.1285
C -1.8105 -0.6378 0.8551
H 0.8649 -0.0535 1.3446
C 1.7656 -0.2317 -0.6107
H 0.5999 -2.6431 -0.2144
H -1.7034 -0.1003 1.8036
H -1.5046 1.5967 -1.0403
C 0.5827 1.9716 -0.6378
H -2.7833 -0.3563 0.4451

**FC(F)[C@@H]1CC[C@H]2CCCC[C@@H]2C1, C11H18F2**

Rotational constants (GHz): 1.659, 0.431, 0.374

31
C11H18F2
C -0.8033 -2.1932 -0.1977
H 0.4134 1.5152 1.2857
H -0.4352 -2.4077 -1.2070
H -1.8440 -2.5245 -0.1647
H -2.6045 -0.2546 -0.9442
H 1.8225 1.6394 0.2424
H 0.3661 1.9142 -1.7349
H -0.5880 4.1314 -1.2225
H -1.1929 -0.1386 -1.9825
C 1.5543 -0.9738 1.0423
H 1.1207 -0.4026 -0.9708
H -1.9474 1.8175 0.2385
H -0.3848 -2.8086 1.8171
C -0.0531 2.0735 -0.7354
C 0.7855 1.3024 0.2793
C -1.5005 1.5873 -0.7319
C 0.0013 3.5616 -0.5032
F 1.2840 4.0144 -0.5700
H 1.1865 -0.7471 2.0489
F -0.4586 3.8769 0.7404
H 2.5904 -0.6301 1.0006
C 0.0347 -2.9611 0.8181
C -1.5669 0.0849 -0.9775
H 2.0669 -3.0087 1.5559
C -0.7353 -0.6887 0.0389
C 0.7152 -0.2004 0.0308
H -0.0110 -4.0323 0.6155
H 1.9265 -2.7092 -0.1678
C 1.4806 -2.4778 0.8045
H -1.1429 -0.4826 1.0388
H -2.0802 2.1229 -1.4874

**FC(F)[C@@H]1CC[C@H]2CCCC[C@H]2C1, C11H18F2**

Rotational constants (GHz): 1.588, 0.500, 0.423

31
C11H18F2
H -0.6605 -2.6727 -0.8333
F 1.1296 2.7800 2.3591
C -0.0346 -0.7272 2.0684
H 0.0802 2.0892 -2.0029
H -0.2681 -1.5304 -2.9936
H 1.3534 -1.3159 -1.0534
C -1.0584 -1.1635 -2.3314
C 0.5219 0.5790 -0.5270
H -1.0507 -1.1019 1.9343
H 1.9251 -1.0943 1.2504
C 0.8887 -1.3677 1.0333
H -1.4400 0.9244 0.3121
F 1.4367 1.1025 3.7254
H -1.9905 -1.6211 -2.6661
H 0.9659 0.7058 -2.6221
C 0.1536 1.0006 -1.9511
H 1.5364 0.9441 -0.3329
H -1.3228 0.6486 -3.4788
C -0.4069 1.2143 0.5110
C -0.7464 -1.5856 -0.8997
C 1.2153 1.4209 2.4184
H -1.9877 0.7174 -1.8616
C -0.0764 0.7977 1.9464
C -1.1377 0.3545 -2.4448
H -1.5821 -1.3005 -0.2552
H 0.2726 -1.0117 3.0745
H 2.1015 1.1268 1.8587
H -0.8407 1.1928 2.6202
H -0.3658 2.3008 0.4192
C 0.5527 -0.9520 -0.3995
H 0.8358 -2.4549 1.1223

**FC(F)[C@@H]1CC[C@@H]2CCN[C@H]2C1, C9H15F2N**

Rotational constants (GHz): 1.767, 0.591, 0.506

27
C9H15F2N
C 0.3661 2.2420 -0.8379
H -0.3869 1.0579 1.6604
H 1.2062 2.9332 -0.8534
H 0.5908 2.2007 -3.0281
H -0.6316 -2.1630 -1.0522
H 1.7110 0.6038 -0.5001
C 0.0636 -1.4796 -0.5640
C -1.3554 -1.7392 1.4997
F -1.3402 -2.0831 2.8182
F -2.0924 -2.6903 0.8601
C 0.9149 -0.6880 1.7052
H -0.4491 2.7235 -0.2955
H -1.2751 0.1996 -0.4933
H -1.8968 -0.7980 1.4169
H 1.0606 -1.6929 -0.9542
H 0.4477 -2.7151 1.1581
C 0.7081 0.9079 -0.1808
C -0.0936 1.8418 -2.2612
C -0.2626 -0.0332 -0.8700
N -0.1080 0.3628 -2.2613
C 0.0542 -1.7164 0.9550
H -1.0806 2.2622 -2.4724
C 0.6132 0.7666 1.3249
H -0.8485 0.0006 -2.8456
H 1.3177 1.4280 1.8316
H 0.8069 -0.8385 2.7789
H 1.9596 -0.8931 1.4611

**FC(F)[C@@H]1CC[C@H]2CCN[C@@H]2C1, C9H15F2N**

Rotational constants (GHz): 2.108, 0.510, 0.426

27
C9H15F2N
C 0.4243 -1.4444 0.9873
C 0.1320 -1.8570 -0.4603
H 1.8406 0.1526 0.5863
H -2.2366 1.4512 -1.3885
H -0.4804 -1.5799 1.5881
H -1.0464 1.8454 -2.6232
H 0.1194 2.7861 1.1927
H 0.6622 0.5670 -1.4993
F 1.0483 -3.6516 1.5486
H -1.5949 3.3523 -0.2373
H 2.4270 -2.3048 1.0637
H -0.9709 -1.2029 -2.1981
H 1.0732 -1.8593 -1.0206
H 1.0189 0.2882 2.1407
C 1.4666 -2.3556 1.5797
H -1.8320 -0.9766 -0.6829
C -0.7284 2.8707 -0.6979
N 0.1950 2.3029 0.3085
C 0.8810 0.0158 1.0939
C -0.8473 -0.9075 -1.1551
C -0.1494 0.8940 0.4192
H -1.1196 0.7425 0.9262
H -0.2484 -2.8774 -0.4754
F 1.6830 -2.0508 2.8891
C -0.3299 0.5112 -1.0380
C -1.1804 1.6661 -1.5585
H -0.2068 3.6219 -1.2889